# Calculated bonds broken and formed (gas phase, 298.15 K, bond dissociation enthalpies in kcal/mol, from a machine-learned potential, ±0.6 kcal/mol)

CC(=O)OOC(=O)C[N+](=O)[O-] + ClCl -> Cl + CC(=O)OOC(=O)C(Cl)[N+](=O)[O-]
Broken: H-C in CC(=O)OOC(=O)C[N+](=O)[O-] 99.9, Cl-Cl in ClCl 57.8
Formed: H-Cl in Cl 103.0, C-Cl in CC(=O)OOC(=O)C(Cl)[N+](=O)[O-] 74.8
ΔH = 157.7 - 177.8 = -20.1 kcal/mol